Reaction enthalpies from bond strengths, calculated (isolated molecules, 298.15 K, bond dissociation enthalpies in kcal/mol, from a machine-learned potential, ±0.5 kcal/mol)

COCC(C)CC(C)C + N -> COCC(C)CN + CCC: ΔH 10.2 kcal/mol
  broken: C-C in COCC(C)CC(C)C 87.1, N-H in N 107.2
  formed: C-N in COCC(C)CN 85.7, C-H in CCC 98.4

COCC(C)CCO + [H][H] -> COCC(C)C + CO: ΔH -5.6 kcal/mol
  broken: C-C in COCC(C)CCO 88.0, H-H in [H][H] 104.1
  formed: C-H in COCC(C)C 101.7, C-H in CO 96.0

COCC(C)CF + N -> COCC(C)N + CF: ΔH 10.3 kcal/mol
  broken: C-C in COCC(C)CF 92.0, N-H in N 107.2
  formed: C-N in COCC(C)N 87.9, C-H in CF 101.0